Reaction enthalpies from bond strengths (computed, gas phase, 298.15 K, bond dissociation enthalpies in kJ/mol, ±1.9 kJ/mol)

O=C(CCl)NCS + S (hydrogen sulfide) → SCS + NC(=O)CCl
Broken: C-N in O=C(CCl)NCS 390, S-H in S (hydrogen sulfide) 380
Formed: C-S in SCS 282, N-H in NC(=O)CCl 481
ΔH = 770 - 763 = 7 kJ/mol

O=C(CO)NCF + [H][H] (hydrogen) → NC(=O)CO + CF (fluoromethane)
Broken: N-C in O=C(CO)NCF 425, H-H in [H][H] (hydrogen) 435
Formed: N-H in NC(=O)CO 473, C-H in CF (fluoromethane) 423
ΔH = 860 - 896 = -36 kJ/mol

O=C(CO)NCS + [H][H] (hydrogen) → CC(=O)NCS + O (water)
Broken: C-O in O=C(CO)NCS 382, H-H in [H][H] (hydrogen) 435
Formed: C-H in CC(=O)NCS 411, O-H in O (water) 496
ΔH = 817 - 907 = -90 kJ/mol

O=C(CS)NCCO + CCl (chloromethane) → CN(CCO)C(=O)CS + Cl (hydrogen chloride)
Broken: N-H in O=C(CS)NCCO 456, C-Cl in CCl (chloromethane) 350
Formed: N-C in CN(CCO)C(=O)CS 370, H-Cl in Cl (hydrogen chloride) 431
ΔH = 806 - 801 = 5 kJ/mol